## Calculated conformers (isolated molecules, atoms numbered as in the SMILES, hydrogens last, ±0.004 eV)

### C1C[C@@H]2[C@H]3SCNC[C@@H]3N[C@H]2C1

conformer,shape,ΔE (eV)
1,C3 on C4 equatorial; N10 on C9 equatorial,0.000
2,differs in other angles,0.194
3,differs in other angles,0.308

### C1C[C@@H]2[C@@H]3COC[C@@H]3N[C@@H]2C1

conformer,shape,ΔE (eV)
1,differs in other angles,0.000
2,differs in other angles,0.113
3,differs in other angles,0.116
4,differs in other angles,0.147

### C1C[C@@H]2[C@@H]3COC[C@H]3N[C@H]2C1

conformer,shape,ΔE (eV)
1,differs in other angles,0.000
2,differs in other angles,0.067

### C1C[C@@H]2N[C@@H]3NCS[C@H]3[C@H]2CN1

conformer,shape,ΔE (eV)
1,N4 on C3 equatorial; C9 on C10 equatorial,0.000
2,N4 on C3 equatorial; C9 on C10 equatorial,0.167
3,differs in other angles,0.252
4,differs in other angles,0.292

### C1C[C@@H]2N[C@H]3NCSC[C@@H]3COC[C@@H]2O1

conformer,shape,ΔE (eV)
1,N4 on C5 equatorial; C11 on C10 equatorial,0.000
2,differs in other angles,0.086
3,N4 on C5 equatorial; C11 on C10 equatorial; hydrogen bond N4-H···O12 2.22 Å,0.127
4,differs in other angles,0.131
5,hydrogen bond N4-H···O12 2.23 Å,0.225

### C1C[C@@H]2N[C@H]3NCSC[C@@H]3COC[C@H]2O1

conformer,shape,ΔE (eV)
1,N4 on C5 equatorial; C11 on C10 equatorial,0.000
2,N4 on C5 equatorial; C11 on C10 equatorial,0.087
3,differs in other angles,0.111
4,differs in other angles,0.131
5,differs in other angles,0.180